Tautomeric equilibria, computed (gas phase, 298.15 K, ±0.02 eV)

tautomer A	tautomer B	ΔH (A to B) (eV)	ΔG (A to B) (eV)
CC(O)=CC(=O)OCC(N)=O	CC(=O)CC(=O)OCC(N)=O	-0.007	-0.025
CC(=O)CC(=O)OCC(=N)O	CC(=O)CC(=O)OCC(N)=O	-0.592	-0.595
CC(=O)CC(=O)OC=C(N)O	CC(=O)CC(=O)OCC(N)=O	-1.191	-1.186
C=C(O)C=C(O)OCC1CC1	CC(=O)CC(=O)OCC1CC1	-1.303	-1.345
C=C(O)CC(=O)OCC1CC1	CC(=O)CC(=O)OCC1CC1	-0.410	-0.458
CC(O)=CC(=O)OCC1CC1	CC(=O)CC(=O)OCC1CC1	0.115	0.065
C=C(O)CC(=O)OCCN	CC(=O)CC(=O)OCCN	-0.408	-0.461
C=C(O)C=C(O)OCCN	CC(=O)CC(=O)OCCN	-1.280	-1.324
CC(O)=CC(=O)OCCN	CC(=O)CC(=O)OCCN	0.134	0.073
C=C(O)CC(=O)OCNC(=C)O	CC(=O)CC(=O)OCNC(C)=O	-1.547	-1.619
C=C(O)CC(=O)OCNC(C)=O	CC(=O)CC(=O)OCNC(C)=O	-0.414	-0.465
C=C(O)NCOC(=O)C=C(C)O	CC(=O)CC(=O)OCNC(C)=O	-1.030	-1.120
C=C(O)C=C(O)OCN=C(C)O	CC(=O)CC(=O)OCNC(C)=O	-1.909	-1.963
C=C(O)C=C(O)OCO	CC(=O)CC(=O)OCO	-1.288	-1.334
C=C(O)CC(=O)OCO	CC(=O)CC(=O)OCO	-0.424	-0.478
CC(O)=CC(=O)OCO	CC(=O)CC(=O)OCO	0.133	0.069
C=C(O)CC(=O)OCOC(=C)O	CC(=O)CC(=O)OCOC(C)=O	-1.568	-1.645
C=C(O)OCOC(=O)CC(C)=O	CC(=O)CC(=O)OCOC(C)=O	-1.063	-1.104
C=C(O)OCOC(=O)C=C(C)O	CC(=O)CC(=O)OCOC(C)=O	-0.973	-1.059
C=C(O)C=C(O)OCOC(C)=O	CC(=O)CC(=O)OCOC(C)=O	-1.278	-1.339
CC(O)=CC(=O)OCS	CC(=O)CC(=O)OCS	0.120	0.075
C=C(O)C=C(O)OCS	CC(=O)CC(=O)OCS	-1.297	-1.323
C=C(O)CC(=O)OCS	CC(=O)CC(=O)OCS	-0.435	-0.473
C=C(O)C=C(O)OCS(C)(=O)=O	CC(=O)CC(=O)OCS(C)(=O)=O	-1.332	-1.359
CC(=O)C=C(O)OCS(C)(=O)=O	CC(=O)CC(=O)OCS(C)(=O)=O	-0.430	-0.440
CC(O)=CC(=O)OCS(C)(=O)=O	CC(=O)CC(=O)OCS(C)(=O)=O	0.059	0.026
C=C(O)CC(=O)OCS(C)(=O)=O	CC(=O)CC(=O)OCS(C)(=O)=O	-0.525	-0.558